Computed conformers of COCOc1ncc(C(F)(F)F)n1C#C[P@@](CBr)CNO (isolated molecules, atoms numbered as in the SMILES, hydrogens last, from a machine-learned potential, ±0.1 kcal/mol):

| conformer | shape | ΔE (kcal/mol) |
| --- | --- | --- |
| 1 | C1-O2-C3-O4 68°; O2-C3-O4-C5 80°; C3-O4-C5-N6 17°; C7-C8-C9-F10 121°; C15-P16-C17-Br18 164° | 0.00 |
| 2 | C1-O2-C3-O4 68°; O2-C3-O4-C5 82°; C3-O4-C5-N6 30°; C7-C8-C9-F10 122°; C15-P16-C17-Br18 164° | 0.03 |
| 3 | C1-O2-C3-O4 66°; O2-C3-O4-C5 76°; C3-O4-C5-N6 30°; C7-C8-C9-F10 -119°; C15-P16-C17-Br18 -76° | 0.56 |
| 4 | C1-O2-C3-O4 71°; O2-C3-O4-C5 -179°; C3-O4-C5-N6 0°; C7-C8-C9-F10 121°; C15-P16-C17-Br18 50° | 1.15 |
| 5 | C1-O2-C3-O4 68°; O2-C3-O4-C5 79°; C3-O4-C5-N6 19°; C7-C8-C9-F10 120°; C15-P16-C17-Br18 -169° | 1.37 |